Electron affinities of radicals, computed (gas phase, 298.15 K, ±2 kJ/mol):

radical: anion | electron affinity (kJ/mol)
[CH2]C(=O)NC=CN(C)C: [CH2-]C(=O)NC=CN(C)C | 173.5
CC(=O)[N]C=CN(C)C: CC(=O)[N-]C=CN(C)C | 176.0
[CH2]C(=O)Nc1ncc(N(C)C)cn1: [CH2-]C(=O)Nc1ncc(N(C)C)cn1 | 179.1
CC(=O)[N]c1ncc(N(C)C)cn1: CC(=O)[N-]c1ncc(N(C)C)cn1 | 251.4
O=C([CH]C(F)(F)F)c1cccc([N+](=O)[O-])c1: O=C([CH-]C(F)(F)F)c1cccc([N+](=O)[O-])c1 | 322.6
[O]C(=O)C#CCc1ccc(F)cc1: O=C([O-])C#CCc1ccc(F)cc1 | 373.5